# Reaction thermochemistry (calculated, gas phase, 298.15 K, machine-learned potential, ±0.03 eV)

reaction: type | reaction enthalpy (eV) | Gibbs energy of reaction (eV)
CNC(=O)CO ⇌ CNC(=O)C=O + hydrogen, [H][H]: loss of hydrogen from the alcohol | 0.892 | 0.532
CNC(=O)CO + methane, C ⇌ N-methylacetamide, CNC(C)=O + methanol, CO: exchange of groups with methane | 0.283 | 0.175
CNC(=O)CO + water, O ⇌ methylamine, CN + O=C(O)CO: hydrolysis of the C(=O)-N bond | 0.323 | 0.315
CNC(=O)CO + chlorine, ClCl ⇌ CNC(=O)C(O)Cl + hydrogen chloride, Cl: chlorination of a saturated carbon | -1.406 | -1.357
CNC(=O)CO + chlorine, ClCl ⇌ O=C(CO)NCCl + hydrogen chloride, Cl: chlorination of a saturated carbon | -1.259 | -1.206
CNC(=O)CO + methane, C ⇌ ethanol, CCO + CNC=O: exchange of groups with methane | 0.409 | 0.328
COc1c[nH]c(C=O)n1 + methane, C ⇌ formaldehyde, C=O + COc1c[nH]c(C)n1: exchange of groups with methane | 0.595 | 0.491
COc1c[nH]c(C=O)n1 + hydroxylamine, NO ⇌ COc1c[nH]c(C=NO)n1 + water, O: oxime formation | -0.585 | -0.514
COc1c[nH]c(C=O)n1 + methylamine, CN ⇌ CN=Cc1nc(OC)c[nH]1 + water, O: imine formation with methylamine | -0.202 | -0.140
COc1c[nH]c(C=O)n1 + chlorine, ClCl ⇌ O=Cc1nc(OCCl)c[nH]1 + hydrogen chloride, Cl: chlorination of a saturated carbon | -1.294 | -1.264
COc1c[nH]c(C=O)n1 + water, O ⇌ COc1c[nH]c(C(O)O)n1: hydration of the carbonyl group | -0.095 | 0.380
COc1c[nH]c(C=O)n1 + nitric acid, O[N+](=O)[O-] ⇌ COc1nc(C=O)[nH]c1[N+](=O)[O-] + water, O: nitration of the aromatic ring with nitric acid | -1.107 | -1.047
COc1c[nH]c(C=O)n1 + chlorine, ClCl ⇌ COc1nc(C=O)[nH]c1Cl + hydrogen chloride, Cl: chlorination of the aromatic ring | -1.081 | -1.068
COc1c[nH]c(C=O)n1 + methanol, CO ⇌ COc1c[nH]c(C(O)OC)n1: addition of methanol to the carbonyl group | -0.315 | 0.214
C=C(C)CC + water, O ⇌ CCC(C)(C)O: addition of water to the C=C bond | -0.542 | -0.047
C=C(C)CC + chlorine, ClCl ⇌ C=C(C)C(C)Cl + hydrogen chloride, Cl: chlorination of a saturated carbon | -1.332 | -1.313
C=C(C)CC + methane, C ⇌ propene, C=CC + propane, CCC: exchange of groups with methane | 0.253 | 0.182
C=C(C)CC + hydrogen chloride, Cl ⇌ CCC(C)CCl: addition of hydrogen chloride to the C=C bond | -0.560 | -0.095
C=C(C)CC + chlorine, ClCl ⇌ C=C(CC)CCl + hydrogen chloride, Cl: chlorination of a saturated carbon | -1.197 | -1.181
C=C(C)CC + 1,3-butadiene, C=CC=C ⇌ CCC1(C)CC=CCC1: Diels-Alder reaction with 1,3-butadiene | -1.632 | -0.965
C=C(C)CC + hydrogen chloride, Cl ⇌ CCC(C)(C)Cl: addition of hydrogen chloride to the C=C bond | -0.768 | -0.287
C=C(C)CC + water, O ⇌ CCC(C)CO: addition of water to the C=C bond | -0.252 | 0.218
COC(CN(C)C)N=O + methane, C ⇌ trimethylamine, CN(C)C + COC(C)N=O: exchange of groups with methane | 0.082 | 0.025
COC(CN(C)C)N=O + chlorine, ClCl ⇌ COC(Cl)(CN(C)C)N=O + hydrogen chloride, Cl: chlorination of a saturated carbon | -1.357 | -1.337
COC(CN(C)C)N=O + chlorine, ClCl ⇌ CN(C)CC(N=O)OCCl + hydrogen chloride, Cl: chlorination of a saturated carbon | -1.364 | -1.318
COC(CN(C)C)N=O + methane, C ⇌ CCN(C)C + COCN=O: exchange of groups with methane | 0.264 | 0.173
C=CCCC(C#CC)C=C + hydrogen chloride, Cl ⇌ C=CC(C#CC)CCC(C)Cl: addition of hydrogen chloride to the C=C bond | -0.783 | -0.298
C=CCCC(C#CC)C=C + chlorine, ClCl ⇌ C=CCC(Cl)C(C#CC)C=C + hydrogen chloride, Cl: chlorination of a saturated carbon | -1.347 | -1.306
C=CCCC(C#CC)C=C + chlorine, ClCl ⇌ C=CC(Cl)CC(C#CC)C=C + hydrogen chloride, Cl: chlorination of a saturated carbon | -1.361 | -1.320
C=CCCC(C#CC)C=C + 1,3-butadiene, C=CC=C ⇌ C=CCCC(C#CC)C1CC=CCC1: Diels-Alder reaction with 1,3-butadiene | -1.752 | -1.108
C=CCCC(C#CC)C=C + hydrogen bromide, Br ⇌ C=CC(C#CC)CCCCBr: addition of hydrogen bromide to the C=C bond | -0.720 | -0.222
C=CCCC(C#CC)C=C + bromine, BrBr ⇌ C=CC(C#CC)CCC(Br)CBr: addition of bromine to the C=C bond | -1.329 | -0.799
C=CCCC(C#CC)C=C + bromine, BrBr ⇌ C=CCCC(C#CC)C(Br)CBr: addition of bromine to the C=C bond | -1.262 | -0.750
C=CCCC(C#CC)C=C + hydrogen, [H][H] ⇌ C=CCCC(C#CC)CC: hydrogenation of the C=C bond | -1.362 | -0.978
CC(C)CC=NCC=O + methane, C ⇌ ethane, CC + CCCC=NCC=O: exchange of groups with methane | 0.189 | 0.135
CC(C)CC=NCC=O + hydroxylamine, NO ⇌ CC(C)CC=NCC=NO + water, O: oxime formation | -0.576 | -0.498
CC(C)CC=NCC=O + hydrogen, [H][H] ⇌ CC(C)CCNCC=O: hydrogenation of the C=N bond | -0.892 | -0.475
CC(C)CC=NCC=O + chlorine, ClCl ⇌ CC(C)CC=NC(Cl)C=O + hydrogen chloride, Cl: chlorination of a saturated carbon | -1.239 | -1.210
CC(C)CC=NCC=O + hydrogen peroxide, OO ⇌ CC(C)CC=NCC(=O)O + water, O: oxidation of the C(=O)-H group with hydrogen peroxide | -3.851 | -3.764
CC(C)CC=NCC=O + methylamine, CN ⇌ CN=CCN=CCC(C)C + water, O: imine formation with methylamine | -0.099 | -0.007
CC(C)CC=NCC=O + hydrogen cyanide, C#N ⇌ CC(C)CC=NCC(O)C#N: addition of hydrogen cyanide to the carbonyl group | -0.733 | -0.211
CC(C)CC=NCC=O + water, O ⇌ CC(C)CC=NCC(O)O: hydration of the carbonyl group | -0.433 | 0.093
CP(C)C(=N)CCF + chlorine, ClCl ⇌ CP(C)C(=N)CC(F)Cl + hydrogen chloride, Cl: chlorination of a saturated carbon | -1.341 | -1.301
CP(C)C(=N)CCF + chlorine, ClCl ⇌ CP(CCl)C(=N)CCF + hydrogen chloride, Cl: chlorination of a saturated carbon | -1.149 | -1.116
CP(C)C(=N)CCF + methane, C ⇌ CCC(=N)P(C)C + fluoromethane, CF: exchange of groups with methane | 0.237 | 0.189
CP(C)C(=N)CCF + methane, C ⇌ CCCF + CP(C)C=N: exchange of groups with methane | 0.274 | 0.175
CP(C)C(=N)CCF + hydrogen, [H][H] ⇌ CP(C)C(N)CCF: hydrogenation of the C=N bond | -0.983 | -0.605
Sc1cccnc1C1CC1 + chlorine, ClCl ⇌ Sc1c(Cl)ccnc1C1CC1 + hydrogen chloride, Cl: chlorination of the aromatic ring | -1.293 | -1.263
Sc1cccnc1C1CC1 + nitric acid, O[N+](=O)[O-] ⇌ O=[N+]([O-])c1ccnc(C2CC2)c1S + water, O: nitration of the aromatic ring with nitric acid | -1.118 | -1.044
Sc1cccnc1C1CC1 + hydrogen, [H][H] ⇌ CCCc1ncccc1S: opening of the three-membered ring with hydrogen | -1.489 | -1.143
Sc1cccnc1C1CC1 + nitric acid, O[N+](=O)[O-] ⇌ O=[N+]([O-])c1cnc(C2CC2)c(S)c1 + water, O: nitration of the aromatic ring with nitric acid | -1.236 | -1.177
Sc1cccnc1C1CC1 + chlorine, ClCl ⇌ Sc1cccnc1C1CC1Cl + hydrogen chloride, Cl: chlorination of a saturated carbon | -1.238 | -1.207
Sc1cccnc1C1CC1 + chlorine, ClCl ⇌ Sc1ccc(Cl)nc1C1CC1 + hydrogen chloride, Cl: chlorination of the aromatic ring | -1.344 | -1.324
Sc1cccnc1C1CC1 + chlorine, ClCl ⇌ Sc1cccnc1C1(Cl)CC1 + hydrogen chloride, Cl: chlorination of a saturated carbon | -1.194 | -1.152
Sc1cccnc1C1CC1 + hydrogen, [H][H] ⇌ CC(C)c1ncccc1S: opening of the three-membered ring with hydrogen | -1.566 | -1.220